## Computed deprotonation enthalpies (isolated molecules, 298.15 K, from a machine-learned potential, ±2 kJ/mol)

### CCNC(=O)C(N)NC(C)=O

ion formed	atom	deprotonation enthalpy (kJ/mol)
CCNC(=O)C(N)[N-]C(C)=O	N	1455.0
CC[N-]C(=O)C(N)NC(C)=O	N	1466.6
[CH2-]C(=O)NC(N)C(=O)NCC	C	1531.3
CCNC(=O)[C-](N)NC(C)=O	C	1548.7
CCNC(=O)C([NH-])NC(C)=O	N	1555.9

### C=COC(C=C)[N+](=O)[O-]

ion formed	atom	deprotonation enthalpy (kJ/mol)
C=CO[C-](C=C)[N+](=O)[O-]	C	1427.3

### CS(=O)(=O)CNC(=O)c1cccc(Cl)c1

ion formed	atom	deprotonation enthalpy (kJ/mol)
CS(=O)(=O)C[N-]C(=O)c1cccc(Cl)c1	N	1390.5
CS(=O)(=O)[CH-]NC(=O)c1cccc(Cl)c1	C	1487.6
[CH2-]S(=O)(=O)CNC(=O)c1cccc(Cl)c1	C	1490.1

### COOCCCC#N

ion formed	atom	deprotonation enthalpy (kJ/mol)
COOCC[CH-]C#N	C	1550.9